# Electron affinities of radicals, computed (gas phase, 298.15 K, ±0.5 kcal/mol)

radical: anion | electron affinity (kcal/mol)
Fc1ccc(C2[N]C2Cc2ccccc2)cc1: Fc1ccc(C2[N-]C2Cc2ccccc2)cc1 | 37.6
FC1[N]C1[SiH3]: FC1[N-]C1[SiH3] | 45.4
Fc1ccc(C2[N]C2S)cc1: Fc1ccc(C2[N-]C2S)cc1 | 47.1
FC(F)C1[N]C1Oc1ccccc1: FC(F)C1[N-]C1Oc1ccccc1 | 55.7
Fc1ccc(C2NC2[S])cc1: Fc1ccc(C2NC2[S-])cc1 | 58.5